**Bond dissociation enthalpies of CC(=O)CSC(C)=O (computed, gas phase, 298.15 K, machine-learned potential, ±1.9 kJ/mol)**

| bond | radicals formed | bond dissociation enthalpy (kJ/mol) |
| --- | --- | --- |
| C-S | [CH2]C(C)=O + CC(=O)[S] | 297.5 |
| C-S | CC(=O)C[S] + C[C]=O | 318.1 |
| C-C | C[C]=O + [CH2]SC(C)=O | 322.0 |
| C-C | [CH3] + CC(=O)SC[C]=O | 355.0 |
| C-C | CC(=O)CS[C]=O + [CH3] | 356.1 |
| C-H | CC(=O)[CH]SC(C)=O + [H] | 364.5 |
| C-H | [CH2]C(=O)CSC(C)=O + [H] | 401.2 |
| C-H | [CH2]C(=O)SCC(C)=O + [H] | 406.4 |